Calculated positions (Å), molecules relaxed and distorted. Atoms in the order of the SMILES, hydrogens last

# C=C(C)[C@@H]1CCC=C1CCO

5.326 eV higher:
27
positions
C -0.612 -2.259 -0.138
C 0.356 -1.665 0.618
C 1.352 -2.202 1.209
C 0.373 -0.024 0.499
C -0.126 0.403 1.877
C -1.728 0.738 1.399
C -1.525 1.154 -0.087
C -0.531 0.638 -0.572
C -0.080 0.580 -1.924
C 1.181 1.667 -2.204
O 0.622 3.131 -1.746
H -1.416 -1.792 -0.770
H -0.632 -3.471 -0.146
H 1.592 -1.936 2.358
H 2.395 -2.008 0.903
H 1.324 -3.344 1.289
H 1.488 0.168 0.544
H -0.214 -0.227 2.653
H 0.214 1.292 2.180
H -2.330 -0.220 1.491
H -2.166 1.690 2.054
H -2.443 1.578 -0.564
H -0.862 0.812 -2.673
H 0.354 -0.370 -2.286
H 1.600 1.672 -3.274
H 1.976 1.384 -1.626
H 0.241 2.995 -0.970

Relaxed:
27
positions
C -0.566 -2.315 -0.182
C 0.355 -1.614 0.481
C 1.450 -2.275 1.264
C 0.361 -0.100 0.535
C -0.300 0.432 1.829
C -1.746 0.766 1.427
C -1.620 1.021 -0.050
C -0.472 0.550 -0.548
C -0.012 0.623 -1.968
C 1.096 1.660 -2.132
O 0.657 2.961 -1.787
H -1.348 -1.829 -0.749
H -0.557 -3.397 -0.167
H 1.445 -1.939 2.302
H 2.425 -2.010 0.851
H 1.354 -3.359 1.252
H 1.405 0.224 0.482
H -0.239 -0.278 2.653
H 0.205 1.347 2.138
H -2.420 -0.075 1.611
H -2.141 1.619 1.977
H -2.397 1.482 -0.645
H -0.844 0.894 -2.619
H 0.368 -0.351 -2.286
H 1.412 1.710 -3.172
H 1.965 1.374 -1.530
H 0.162 2.884 -0.965

# C#CC/C(=C\Cl)C1CC1

0.972 eV higher:
18
positions
C 1.943 -2.491 0.843
C 1.055 -2.156 0.223
C -0.021 -1.619 -0.529
C 0.032 -0.069 -0.709
C 0.087 0.533 -1.898
Cl 0.027 -0.235 -3.447
C 0.021 0.755 0.532
C -0.432 2.197 0.588
C -1.259 0.956 1.186
H 2.811 -2.972 1.386
H -0.103 -2.148 -1.466
H -1.033 -1.860 -0.014
H 0.215 1.616 -2.010
H 0.924 0.507 1.181
H 0.088 2.751 1.308
H -0.833 2.599 -0.273
H -2.145 0.685 0.667
H -1.253 0.909 2.323

Relaxed:
18
positions
C 1.982 -2.556 0.838
C 1.049 -2.124 0.210
C -0.077 -1.577 -0.548
C 0.029 -0.082 -0.709
C 0.088 0.526 -1.894
Cl 0.038 -0.294 -3.415
C 0.052 0.703 0.551
C -0.435 2.118 0.623
C -1.254 1.016 1.238
H 2.805 -2.947 1.384
H -0.129 -2.062 -1.521
H -1.003 -1.806 -0.015
H 0.175 1.596 -1.995
H 0.868 0.444 1.212
H 0.089 2.791 1.284
H -0.823 2.576 -0.274
H -2.160 0.735 0.720
H -1.293 0.941 2.314